Computed electron affinities of radicals (isolated molecules, 298.15 K, ±0.02 eV)

| radical | anion | electron affinity (eV) |
| --- | --- | --- |
| CC1CC(=O)N([NH])C1 | CC1CC(=O)N([NH-])C1 | 0.918 |
| CC1[CH]C(=O)N(N)C1 | CC1[CH-]C(=O)N(N)C1 | 1.674 |
| C=C[C](c1ccc(Cl)cc1)S(C)=O | C=C[C-](c1ccc(Cl)cc1)S(C)=O | 2.091 |
| [CH2]S(=O)C(C=C)c1ccc(Cl)cc1 | C=CC(c1ccc(Cl)cc1)S([CH2-])=O | 2.101 |
| [O]C1CCC(S)CC1 | [O-]C1CCC(S)CC1 | 2.200 |
| OC1CCC([S])CC1 | OC1CCC([S-])CC1 | 2.274 |
| CC(C)(C)CC=CC([NH])=O | CC(C)(C)CC=CC([NH-])=O | 2.891 |
| [NH]C(=O)C1(Cl)CCCC1 | [NH-]C(=O)C1(Cl)CCCC1 | 3.132 |